Relaxed molecules: computed positions (Å); atoms in the order of the SMILES, hydrogens last

## COC[C@H](CC(=O)OC)OC(C)=O

atom x y z
C1 -2.266 0.909 2.994
O2 -1.300 0.464 2.072
C3 -1.823 0.403 0.766
C4 -0.736 -0.010 -0.197
C5 0.003 -1.248 0.256
C6 0.934 -1.759 -0.812
O7 0.884 -1.468 -1.980
O8 1.828 -2.619 -0.300
C9 2.724 -3.183 -1.263
O10 0.263 1.021 -0.309
C11 -0.012 2.013 -1.176
C12 1.147 2.959 -1.281
O13 -1.051 2.109 -1.777
H14 -2.627 1.909 2.735
H15 -3.122 0.227 3.029
H16 -1.793 0.940 3.971
H17 -2.636 -0.336 0.714
H18 -2.229 1.372 0.462
H19 -1.178 -0.162 -1.180
H20 0.558 -1.051 1.169
H21 -0.711 -2.042 0.483
H22 3.369 -3.851 -0.704
H23 2.169 -3.729 -2.022
H24 3.304 -2.400 -1.743
H25 1.418 3.320 -0.292
H26 2.004 2.428 -1.689
H27 0.879 3.787 -1.926

## C=CCc1cccnc1CO

atom x y z
C1 -0.662 1.187 2.209
C2 0.140 1.941 1.460
C3 0.925 1.470 0.265
C4 0.708 0.028 -0.089
C5 1.547 -0.964 0.398
C6 1.299 -2.298 0.088
C7 0.206 -2.592 -0.708
N8 -0.611 -1.652 -1.191
C9 -0.368 -0.378 -0.891
C10 -1.339 0.619 -1.483
O11 -2.360 -0.011 -2.208
H12 -1.187 1.608 3.054
H13 -0.816 0.138 1.999
H14 0.262 2.990 1.708
H15 1.988 1.634 0.461
H16 0.681 2.109 -0.588
H17 2.390 -0.693 1.020
H18 1.938 -3.087 0.455
H19 -0.031 -3.613 -0.974
H20 -1.770 1.218 -0.676
H21 -0.787 1.303 -2.136
H22 -2.152 -0.956 -2.173

## F/C=C/C=C/C=C\c1ccccc1

atom x y z
F1 3.698 4.502 -1.000
C2 2.423 4.135 -1.184
C3 1.988 2.926 -0.833
C4 0.615 2.520 -1.028
C5 0.139 1.307 -0.681
C6 -1.230 0.908 -0.919
C7 -1.811 -0.251 -0.549
C8 -1.213 -1.329 0.251
C9 -1.492 -2.659 -0.084
C10 -0.940 -3.708 0.638
C11 -0.112 -3.447 1.726
C12 0.147 -2.131 2.090
C13 -0.399 -1.080 1.361
H14 1.824 4.913 -1.636
H15 2.687 2.227 -0.388
H16 -0.058 3.242 -1.479
H17 0.815 0.588 -0.234
H18 -1.830 1.605 -1.494
H19 -2.822 -0.433 -0.895
H20 -2.138 -2.865 -0.927
H21 -1.157 -4.728 0.355
H22 0.316 -4.262 2.291
H23 0.769 -1.918 2.949
H24 -0.218 -0.061 1.671

## N#Cc1ccc([C@H]2CC[C@@H](C(=O)O)C2=O)cc1

atom x y z
N1 1.738 -5.841 1.184
C2 1.565 -4.715 0.975
C3 1.353 -3.321 0.713
C4 0.056 -2.834 0.527
C5 -0.145 -1.487 0.274
C6 0.940 -0.609 0.207
C7 0.712 0.845 -0.085
C8 0.161 1.172 -1.477
C9 -0.487 2.552 -1.309
C10 -1.164 2.492 0.072
C11 -2.543 1.900 -0.045
O12 -2.770 0.745 -0.311
O13 -3.510 2.811 0.143
C14 -0.287 1.510 0.866
O15 -0.379 1.316 2.048
C16 2.227 -1.104 0.400
C17 2.442 -2.453 0.650
H18 -0.783 -3.513 0.585
H19 -1.150 -1.110 0.136
H20 1.649 1.392 0.062
H21 -0.595 0.436 -1.750
H22 0.936 1.166 -2.240
H23 0.277 3.328 -1.288
H24 -1.183 2.791 -2.110
H25 -1.221 3.451 0.580
H26 -4.351 2.346 0.034
H27 3.072 -0.429 0.356
H28 3.440 -2.834 0.799

## CC(=O)CC/C=C\Oc1ccccc1

atom x y z
C1 1.892 0.811 1.371
C2 1.525 1.362 0.020
O3 0.710 2.251 -0.110
C4 2.243 0.762 -1.169
C5 1.583 1.088 -2.499
C6 0.183 0.591 -2.702
C7 -0.551 -0.220 -1.947
O8 -0.074 -0.853 -0.820
C9 -0.954 -0.947 0.234
C10 -1.863 0.062 0.524
C11 -2.693 -0.077 1.633
C12 -2.607 -1.201 2.445
C13 -1.680 -2.197 2.147
C14 -0.852 -2.075 1.039
H15 2.975 0.762 1.483
H16 1.458 1.426 2.154
H17 1.508 -0.207 1.455
H18 2.342 -0.311 -1.016
H19 3.258 1.172 -1.159
H20 2.211 0.704 -3.307
H21 1.563 2.173 -2.621
H22 -0.318 0.948 -3.593
H23 -1.576 -0.468 -2.197
H24 -1.892 0.954 -0.088
H25 -3.399 0.708 1.866
H26 -3.254 -1.301 3.305
H27 -1.607 -3.075 2.773
H28 -0.133 -2.840 0.784

## CO/C=C/CC1CCC1

atom x y z
C1 1.066 -3.356 1.517
O2 1.896 -2.231 1.712
C3 1.307 -1.026 1.500
C4 0.043 -0.780 1.151
C5 -0.458 0.614 0.924
C6 -0.870 0.851 -0.517
C7 0.227 0.879 -1.604
C8 -0.551 2.020 -2.295
C9 -1.270 2.279 -0.953
H10 1.679 -4.228 1.716
H11 0.694 -3.393 0.491
H12 0.217 -3.338 2.203
H13 2.019 -0.226 1.659
H14 -0.657 -1.591 0.993
H15 0.323 1.332 1.189
H16 -1.312 0.820 1.577
H17 -1.653 0.144 -0.804
H18 1.168 1.238 -1.183
H19 0.419 -0.032 -2.168
H20 -1.241 1.630 -3.042
H21 0.021 2.836 -2.732
H22 -2.328 2.533 -0.974
H23 -0.737 3.021 -0.358